# Calculated reaction enthalpies from bond strengths (isolated molecules, 298.15 K, bond dissociation enthalpies in kcal/mol, ±0.6 kcal/mol)

NC(=O)CNC(=O)c1cccc(N)c1 + hydrogen sulfide (S) -> NS + NC(=O)CNC(=O)c1ccccc1
Broken: N-C in NC(=O)CNC(=O)c1cccc(N)c1 105.1, S-H in hydrogen sulfide (S) 90.9
Formed: N-S in NS 66.6, C-H in NC(=O)CNC(=O)c1ccccc1 113.0
ΔH = 196.0 - 179.6 = 16.4 kcal/mol

O=[N+]([O-])c1ncccc1-c1ccco1 + chloromethane (CCl) -> methane (C) + O=[N+]([O-])c1ncc(Cl)cc1-c1ccco1
Broken: H-C in O=[N+]([O-])c1ncccc1-c1ccco1 114.2, C-Cl in chloromethane (CCl) 83.6
Formed: H-C in methane (C) 104.7, C-Cl in O=[N+]([O-])c1ncc(Cl)cc1-c1ccco1 96.4
ΔH = 197.8 - 201.1 = -3.3 kcal/mol